## Calculated bond lengths and angles (gas phase, atoms numbered as in the SMILES, hydrogens last)

### C#COCn1nccc1SCC(=O)NC1CCCCC1

bond     length (Å)
C1#C2    1.203
C2-O3    1.304
O3-C4    1.444
C4-N5    1.422
N5:N6    1.346
N6:C7    1.328
C7:C8    1.407
C8:C9    1.379
C9-S10   1.744
S10-C11  1.823
C11-C12  1.515
C12=O13  1.221
C12-N14  1.350
N14-C15  1.456
C15-C16  1.525
C16-C17  1.525
C17-C18  1.525
C18-C19  1.525
C19-C20  1.525
C9:N5    1.368
C20-C15  1.521

angle        value (degrees)
C1-C2-O3     179.7
C2-O3-C4     112.4
O3-C4-N5     107.1
C4-N5-N6     119.6
C4-N5-C9     127.7
N6-N5-C9     112.2
N5-N6-C7     105.0
N6-C7-C8     111.8
C7-C8-C9     104.8
C8-C9-S10    131.3
C8-C9-N5     106.2
S10-C9-N5    122.4
C9-S10-C11   99.1
S10-C11-C12  110.4

### COc1ccnc(B(O)O)c1

bond    length (Å)
C1-O2   1.419
O2-C3   1.349
C3:C4   1.394
C4:C5   1.383
C5:N6   1.337
N6:C7   1.345
C7-B8   1.573
B8-O9   1.360
B8-O10  1.354
C7:C11  1.395
C11:C3  1.391

angle      value (degrees)
C1-O2-C3   116.8
O2-C3-C4   116.6
O2-C3-C11  125.0
C4-C3-C11  118.3
C3-C4-C5   118.7
C4-C5-N6   123.9
C5-N6-C7   117.2
N6-C7-B8   114.1
N6-C7-C11  123.1
B8-C7-C11  122.8
C7-B8-O9   119.7
C7-B8-O10  118.9
O9-B8-O10  121.4
C7-C11-C3  118.7

### CCN1C[C@@H]2C[C@@H](O)[C@@H](F)[C@@H]2[C@@H]1C(=O)O

bond     length (Å)
C1-C2    1.517
C2-N3    1.456
N3-C4    1.459
C4-C5    1.529
C5-C6    1.535
C6-C7    1.528
C7-O8    1.406
C7-C9    1.520
C9-F10   1.404
C9-C11   1.523
C11-C12  1.543
C12-C13  1.509
C13=O14  1.200
C13-O15  1.350
C12-N3   1.447
C11-C5   1.564

angle      value (degrees)
C1-C2-N3   112.0
C2-N3-C4   113.6
C2-N3-C12  113.2
C4-N3-C12  103.4
N3-C4-C5   104.5
C4-C5-C6   114.0
C4-C5-C11  103.7
C6-C5-C11  105.5
C5-C6-C7   105.0
C6-C7-O8   115.3
C6-C7-C9   102.4
O8-C7-C9   113.6
C7-C9-F10  107.0
C7-C9-C11  105.7